# Computed bond dissociation enthalpies (gas phase, 298.15 K, from a machine-learned potential, ±2 kJ/mol)

## [N-]=[N+]=NC=CC=O

| bond | radicals formed | bond dissociation enthalpy (kJ/mol) |
| --- | --- | --- |
| C-N | [N]=[N+]=[N-] + [CH]=CC=O | 367 |
| C-H | [N-]=[N+]=NC=C[C]=O + [H] | 376 |
| C-C | [CH]=CN=[N+]=[N-] + [CH]=O | 416 |
| C-H | [N-]=[N+]=N[C]=CC=O + [H] | 455 |
| C-H | [N-]=[N+]=NC=[C]C=O + [H] | 484 |

## CCNC(=O)NCCN

| bond | radicals formed | bond dissociation enthalpy (kJ/mol) |
| --- | --- | --- |
| C-C | [CH2]NC(=O)NCC + [CH2]N | 324 |
| C-C | [CH3] + [CH2]NC(=O)NCCN | 348 |
| C-N | [CH2]CNC(=O)NCC + [NH2] | 366 |
| C-N | [CH2]C + [NH]C(=O)NCCN | 375 |
| C-N | CCNC([NH])=O + [CH2]CN | 384 |
| C-H | CCNC(=O)NC[CH]N + [H] | 384 |
| C-H | CCNC(=O)N[CH]CN + [H] | 387 |
| C-H | C[CH]NC(=O)NCCN + [H] | 389 |
| C-N | CC[NH] + NCCN[C]=O | 389 |
| C-N | CCN[C]=O + [NH]CCN | 393 |
| N-H | CCNC(=O)NCC[NH] + [H] | 417 |
| N-H | CC[N]C(=O)NCCN + [H] | 423 |
| C-H | [CH2]CNC(=O)NCCN + [H] | 426 |
| N-H | CCNC(=O)[N]CCN + [H] | 428 |

## CC(=O)c1ccc(C2CC2)o1

| bond | radicals formed | bond dissociation enthalpy (kJ/mol) |
| --- | --- | --- |
| C-C | [CH3] + O=[C]c1ccc(C2CC2)o1 | 358 |
| C-H | CC(=O)c1ccc([C]2CC2)o1 + [H] | 395 |
| C-H | [CH2]C(=O)c1ccc(C2CC2)o1 + [H] | 402 |
| C-C | C[C]=O + [c]1ccc(C2CC2)o1 | 447 |
| C-H | CC(=O)c1ccc(C2[CH]C2)o1 + [H] | 456 |
| C-H | CC(=O)c1[c]cc(C2CC2)o1 + [H] | 499 |
| C-H | CC(=O)c1c[c]c(C2CC2)o1 + [H] | 501 |
| C-C | CC(=O)c1cc[c]o1 + [CH]1CC1 | 509 |

## COC(=O)c1cccc(C=CCF)c1

| bond | radicals formed | bond dissociation enthalpy (kJ/mol) |
| --- | --- | --- |
| C-H | COC(=O)c1cccc(C=C[CH]F)c1 + [H] | 334 |
| C-O | [CH3] + [O]C(=O)c1cccc(C=CCF)c1 | 367 |
| C-F | [CH2]C=Cc1cccc(C(=O)OC)c1 + [F] | 388 |
| C-H | [CH2]OC(=O)c1cccc(C=CCF)c1 + [H] | 416 |
| C-O | C[O] + O=[C]c1cccc(C=CCF)c1 | 421 |
| C-C | [CH]=Cc1cccc(C(=O)OC)c1 + [CH2]F | 428 |
| C-H | COC(=O)c1cccc([C]=CCF)c1 + [H] | 439 |
| C-C | CO[C]=O + FCC=Cc1c[c]ccc1 | 451 |
| C-H | COC(=O)c1cccc(C=[C]CF)c1 + [H] | 461 |
| C-H | COC(=O)c1cc[c]c(C=CCF)c1 + [H] | 471 |
| C-H | COC(=O)c1c[c]cc(C=CCF)c1 + [H] | 473 |
| C-H | COC(=O)c1[c]c(C=CCF)ccc1 + [H] | 473 |
| C-H | COC(=O)c1[c]ccc(C=CCF)c1 + [H] | 477 |
| C-C | COC(=O)c1c[c]ccc1 + [CH]=CCF | 491 |

## CS(=O)(=O)N1CCOC(C#N)C1

| bond | radicals formed | bond dissociation enthalpy (kJ/mol) |
| --- | --- | --- |
| N-S | C[S](=O)=O + N#CC1C[N]CCO1 | 299 |
| C-S | [CH3] + N#CC1CN([S](=O)=O)CCO1 | 312 |
| C-H | CS(=O)(=O)N1CCO[C](C#N)C1 + [H] | 376 |
| C-H | CS(=O)(=O)N1[CH]COC(C#N)C1 + [H] | 399 |
| C-H | CS(=O)(=O)N1[CH]C(C#N)OCC1 + [H] | 399 |
| C-H | CS(=O)(=O)N1C[CH]OC(C#N)C1 + [H] | 418 |
| C-H | [CH2]S(=O)(=O)N1CCOC(C#N)C1 + [H] | 434 |
| C-C | CS(=O)(=O)N1C[CH]OCC1 + [C]#N | 477 |

## C#Cc1cccc(C(=O)NCBr)c1

| bond | radicals formed | bond dissociation enthalpy (kJ/mol) |
| --- | --- | --- |
| C-Br | C#Cc1cccc(C(=O)N[CH2])c1 + [Br] | 267 |
| C-N | C#Cc1cccc(C([NH])=O)c1 + [CH2]Br | 395 |
| C-H | C#Cc1cccc(C(=O)N[CH]Br)c1 + [H] | 400 |
| C-N | C#Cc1cccc([C]=O)c1 + [NH]CBr | 402 |
| C-C | C#Cc1c[c]ccc1 + O=[C]NCBr | 428 |
| N-H | C#Cc1cccc(C(=O)[N]CBr)c1 + [H] | 448 |
| C-H | C#Cc1cc[c]c(C(=O)NCBr)c1 + [H] | 465 |
| C-H | C#Cc1[c]c(C(=O)NCBr)ccc1 + [H] | 468 |
| C-H | C#Cc1c[c]cc(C(=O)NCBr)c1 + [H] | 474 |
| C-H | C#Cc1[c]ccc(C(=O)NCBr)c1 + [H] | 478 |
| C-H | [C]#Cc1cccc(C(=O)NCBr)c1 + [H] | 550 |
| C-C | [C]#C + O=C(NCBr)c1c[c]ccc1 | 584 |

## O=CC(CO)NC(=O)c1ccccc1

| bond | radicals formed | bond dissociation enthalpy (kJ/mol) |
| --- | --- | --- |
| C-C | O=C[CH]NC(=O)c1ccccc1 + [CH2]O | 289 |
| C-C | [CH]=O + O=C(N[CH]CO)c1ccccc1 | 327 |
| C-H | O=C[C](CO)NC(=O)c1ccccc1 + [H] | 332 |
| C-N | O=C[CH]CO + [NH]C(=O)c1ccccc1 | 372 |
| C-H | O=[C]C(CO)NC(=O)c1ccccc1 + [H] | 387 |
| C-H | O=CC([CH]O)NC(=O)c1ccccc1 + [H] | 390 |
| C-O | [CH2]C(C=O)NC(=O)c1ccccc1 + [OH] | 407 |
| C-N | [NH]C(C=O)CO + O=[C]c1ccccc1 | 414 |
| C-C | O=[C]NC(C=O)CO + [c]1ccccc1 | 432 |
| O-H | [O]CC(C=O)NC(=O)c1ccccc1 + [H] | 447 |
| N-H | O=CC(CO)[N]C(=O)c1ccccc1 + [H] | 456 |
| C-H | O=CC(CO)NC(=O)c1[c]cccc1 + [H] | 465 |
| C-H | O=CC(CO)NC(=O)c1c[c]ccc1 + [H] | 473 |
| C-H | O=CC(CO)NC(=O)c1cc[c]cc1 + [H] | 473 |

## C=CCC(=CCF)C1CC1

| bond | radicals formed | bond dissociation enthalpy (kJ/mol) |
| --- | --- | --- |
| C-C | [CH2]C=C + FCC=[C]C1CC1 | 342 |
| C-H | C=C[CH]C(=CCF)C1CC1 + [H] | 346 |
| C-H | C=CCC(=C[CH]F)C1CC1 + [H] | 352 |
| C-C | [CH]=C + [CH2]C(=CCF)C1CC1 | 362 |
| C-H | C=CCC(=CCF)[C]1CC1 + [H] | 395 |
| C-F | [CH2]C=C(CC=C)C1CC1 + [F] | 401 |
| C-C | [CH]=C(CC=C)C1CC1 + [CH2]F | 426 |
| C-C | C=CC[C]=CCF + [CH]1CC1 | 450 |
| C-H | C=[C]CC(=CCF)C1CC1 + [H] | 451 |
| C-H | C=CCC(=CCF)C1[CH]C1 + [H] | 455 |
| C-H | C=CCC(=[C]CF)C1CC1 + [H] | 458 |
| C-H | [CH]=CCC(=CCF)C1CC1 + [H] | 467 |